## Conformers, computed (isolated molecules, atoms numbered as in the SMILES, hydrogens last, ±0.4 kJ/mol)

### COCC/N=C(\Cc1ccncc1)OC

{"conformer": "1", "shape": "C1-O2-C3-C4 175°; O2-C3-C4-N5 -71°; C3-C4-N5-C6 100°; N5-C6-C7-C8 77°; C6-C7-C8-C9 -144°", "energy_above_the_lowest_kj_per_mol": 0.00}
{"conformer": "2", "shape": "C1-O2-C3-C4 174°; O2-C3-C4-N5 -72°; C3-C4-N5-C6 99°; N5-C6-C7-C8 82°; C6-C7-C8-C9 51°", "energy_above_the_lowest_kj_per_mol": 0.02}
{"conformer": "3", "shape": "C1-O2-C3-C4 178°; O2-C3-C4-N5 -72°; C3-C4-N5-C6 100°; N5-C6-C7-C8 -135°; C6-C7-C8-C9 -110°", "energy_above_the_lowest_kj_per_mol": 1.94}
{"conformer": "4", "shape": "C1-O2-C3-C4 176°; O2-C3-C4-N5 -176°; C3-C4-N5-C6 103°; N5-C6-C7-C8 -75°; C6-C7-C8-C9 118°", "energy_above_the_lowest_kj_per_mol": 2.37}
{"conformer": "5", "shape": "C1-O2-C3-C4 -180°; O2-C3-C4-N5 -180°; C3-C4-N5-C6 177°; N5-C6-C7-C8 85°; C6-C7-C8-C9 62°", "energy_above_the_lowest_kj_per_mol": 5.78}

### COC/N=C(/C)OC

{"conformer": "1", "shape": "C1-O2-C3-N4 -65°; O2-C3-N4-C5 -175°; N4-C5-O7-C8 180°", "energy_above_the_lowest_kj_per_mol": 0.00}
{"conformer": "2", "shape": "C1-O2-C3-N4 -180°; O2-C3-N4-C5 -180°; N4-C5-O7-C8 -180°", "energy_above_the_lowest_kj_per_mol": 8.09}
{"conformer": "3", "shape": "C1-O2-C3-N4 66°; O2-C3-N4-C5 89°; N4-C5-O7-C8 -177°", "energy_above_the_lowest_kj_per_mol": 9.57}

### COC/N=C(\C)OC

{"conformer": "1", "shape": "C1-O2-C3-N4 64°; O2-C3-N4-C5 173°; N4-C5-O7-C8 0°", "energy_above_the_lowest_kj_per_mol": 0.00}
{"conformer": "2", "shape": "C1-O2-C3-N4 66°; O2-C3-N4-C5 74°; N4-C5-O7-C8 -1°", "energy_above_the_lowest_kj_per_mol": 0.39}
{"conformer": "3", "shape": "C1-O2-C3-N4 175°; O2-C3-N4-C5 63°; N4-C5-O7-C8 2°", "energy_above_the_lowest_kj_per_mol": 4.18}
{"conformer": "4", "shape": "C1-O2-C3-N4 180°; O2-C3-N4-C5 180°; N4-C5-O7-C8 0°", "energy_above_the_lowest_kj_per_mol": 7.99}

### COC/N=C(/CBr)OC

{"conformer": "1", "shape": "C1-O2-C3-N4 -66°; O2-C3-N4-C5 -173°; N4-C5-C6-Br7 105°; N4-C5-O8-C9 167°", "energy_above_the_lowest_kj_per_mol": 0.00}
{"conformer": "2", "shape": "C1-O2-C3-N4 -178°; O2-C3-N4-C5 -177°; N4-C5-C6-Br7 106°; N4-C5-O8-C9 167°", "energy_above_the_lowest_kj_per_mol": 8.63}
{"conformer": "3", "shape": "C1-O2-C3-N4 66°; O2-C3-N4-C5 77°; N4-C5-C6-Br7 105°; N4-C5-O8-C9 166°", "energy_above_the_lowest_kj_per_mol": 10.37}
{"conformer": "4", "shape": "C1-O2-C3-N4 67°; O2-C3-N4-C5 87°; N4-C5-C6-Br7 -107°; N4-C5-O8-C9 -165°", "energy_above_the_lowest_kj_per_mol": 10.51}

### COC/N=C(/CC(=O)O)OC

{"conformer": "1", "shape": "C1-O2-C3-N4 -68°; O2-C3-N4-C5 -178°; N4-C5-C6-C7 2°; C5-C6-C7-O8 176°; C6-C7-O9-H19 2°; hydrogen bond O9-H···N4 1.69 Å", "energy_above_the_lowest_kj_per_mol": 0.00}
{"conformer": "2", "shape": "C1-O2-C3-N4 -179°; O2-C3-N4-C5 180°; N4-C5-C6-C7 0°; C5-C6-C7-O8 -180°; C6-C7-O9-H19 0°; hydrogen bond O9-H···N4 1.70 Å", "energy_above_the_lowest_kj_per_mol": 6.07}
{"conformer": "3", "shape": "C1-O2-C3-N4 -69°; O2-C3-N4-C5 -79°; N4-C5-C6-C7 1°; C5-C6-C7-O8 180°; C6-C7-O9-H19 0°; hydrogen bond O9-H···N4 1.67 Å", "energy_above_the_lowest_kj_per_mol": 6.34}
{"conformer": "4", "shape": "C1-O2-C3-N4 -66°; O2-C3-N4-C5 -177°; N4-C5-C6-C7 102°; C5-C6-C7-O8 10°; C6-C7-O9-H19 180°", "energy_above_the_lowest_kj_per_mol": 10.15}
{"conformer": "5", "shape": "C1-O2-C3-N4 -66°; O2-C3-N4-C5 -175°; N4-C5-C6-C7 -102°; C5-C6-C7-O8 -14°; C6-C7-O9-H19 179°", "energy_above_the_lowest_kj_per_mol": 11.04}

### COC/N=C(/CC=O)OC

{"conformer": "1", "shape": "C1-O2-C3-N4 -66°; O2-C3-N4-C5 -175°; N4-C5-C6-C7 -2°; C5-C6-C7-O8 126°; N4-C5-O9-C10 -178°", "energy_above_the_lowest_kj_per_mol": 0.00}
{"conformer": "2", "shape": "C1-O2-C3-N4 66°; O2-C3-N4-C5 174°; N4-C5-C6-C7 96°; C5-C6-C7-O8 118°; N4-C5-O9-C10 173°", "energy_above_the_lowest_kj_per_mol": 0.05}
{"conformer": "3", "shape": "C1-O2-C3-N4 -67°; O2-C3-N4-C5 -173°; N4-C5-C6-C7 97°; C5-C6-C7-O8 117°; N4-C5-O9-C10 172°", "energy_above_the_lowest_kj_per_mol": 0.08}
{"conformer": "4", "shape": "C1-O2-C3-N4 66°; O2-C3-N4-C5 172°; N4-C5-C6-C7 94°; C5-C6-C7-O8 119°; N4-C5-O9-C10 176°", "energy_above_the_lowest_kj_per_mol": 0.09}
{"conformer": "5", "shape": "C1-O2-C3-N4 -66°; O2-C3-N4-C5 -178°; N4-C5-C6-C7 101°; C5-C6-C7-O8 8°; N4-C5-O9-C10 -179°", "energy_above_the_lowest_kj_per_mol": 1.64}